Relaxed molecules, calculated positions (Å). Atoms in no particular order

Positions:
C1 -0.53 -0.30 -2.40
C2 0.91 1.89 0.22
H3 2.00 -0.60 1.98
H4 0.82 -0.14 -3.90
Si5 -0.40 -0.41 1.31
H6 -1.04 1.24 -0.39
O7 1.89 1.39 -3.03
C8 -1.71 -1.66 0.87
H9 1.56 -1.90 0.87
C10 -0.09 0.79 -0.12
H11 -1.86 1.14 2.57
H12 -2.64 -1.16 0.58
O13 1.53 2.28 -1.02
C14 1.21 -1.29 1.70
C15 1.38 1.33 -1.95
N16 -0.04 -0.59 -3.62
C17 0.51 0.20 -1.40
H18 -1.11 -0.02 3.65
H19 -1.91 -2.31 1.72
H20 -1.40 -2.28 0.03
H21 1.06 -1.97 2.55
O22 -1.69 -0.48 -2.07
H23 -0.71 -0.81 -4.33
H24 1.19 -0.63 -1.20
H25 -0.18 1.35 3.06
C26 -0.93 0.61 2.78
H27 1.72 1.54 0.88
H28 0.46 2.77 0.65

SMILES: C[Si](C)(C)[C@H]1COC(=O)[C@@H]1C(N)=O


Positions:
H1 1.87 -4.39 0.82
H2 0.43 -2.21 2.42
H3 -2.60 2.18 -0.51
H4 -0.97 2.96 -1.98
H5 0.48 1.99 -2.29
H6 -1.07 -3.55 0.63
C7 0.56 -2.15 0.24
H8 2.12 -2.13 1.89
C9 0.47 3.01 -0.42
H10 0.28 5.00 -1.32
H11 0.65 -4.68 2.06
C12 -2.04 1.31 -0.18
C13 -0.33 -0.96 0.11
C14 0.66 4.45 -0.47
H15 -2.70 0.44 -0.19
H16 0.72 -0.09 -1.49
O17 -0.34 3.88 0.37
C18 -0.25 2.28 -1.52
C19 1.13 -2.51 1.64
H20 1.50 4.90 0.05
C21 0.97 -4.00 1.28
H22 -1.16 -0.90 0.79
N23 -0.94 1.08 -1.09
H24 -1.71 1.48 0.85
H25 -0.08 -4.10 -0.74
C26 -0.06 -3.57 0.21
C27 -0.13 -0.02 -0.82
H28 1.37 -2.10 -0.48
H29 1.17 2.41 0.16

SMILES: CN(/C=C/C1CCC1)C[C@H]1CO1


Positions:
H1 4.19 -2.37 0.79
H2 1.13 -1.10 -1.06
C3 -0.75 -0.19 -0.59
C4 -2.87 1.55 -1.15
N5 -4.84 3.16 -1.66
H6 -1.52 2.51 -2.51
H7 0.35 0.98 -2.01
C8 0.40 -1.09 -0.24
H9 2.26 0.94 1.63
C10 -3.96 2.44 -1.43
O11 3.23 -1.15 2.25
H12 -2.11 -1.14 0.76
C13 2.21 -1.62 1.37
H14 0.40 -0.63 1.85
H15 0.99 1.38 0.70
C16 -3.04 0.51 -0.22
N17 1.72 0.69 0.81
C18 -1.65 1.71 -1.80
H19 0.04 -2.11 -0.09
C20 -1.98 -0.34 0.05
C21 3.58 -1.48 0.89
H22 1.84 -2.61 1.61
H23 3.83 -0.63 0.28
C24 -0.60 0.85 -1.51
C25 1.13 -0.62 1.02
H26 -3.99 0.39 0.27

SMILES: N#Cc1ccc(C[C@H](N)[C@H]2CO2)cc1


Positions:
C1 1.02 -1.20 0.68
F2 -4.07 0.59 -2.86
H3 0.53 -2.16 0.81
H4 -0.34 0.69 -2.45
C5 0.65 1.93 2.54
H6 1.20 2.85 2.39
F7 -2.36 1.83 -3.29
C8 -0.76 -0.31 -2.41
H9 3.00 -0.38 0.52
H10 -0.57 -0.13 1.64
H11 2.84 -2.04 -0.09
O12 0.67 -0.69 -0.63
O13 1.17 0.98 1.64
C14 2.53 -1.34 0.68
H15 0.77 1.60 3.57
H16 0.70 -0.71 2.73
O17 -2.12 -0.33 -2.83
C18 0.51 -0.26 1.75
H19 -0.22 -0.94 -3.12
H20 2.85 -1.72 1.65
F21 -2.72 1.16 -1.28
H22 -0.42 2.10 2.35
O23 -1.45 -1.44 -0.39
C24 -2.80 0.79 -2.56
C25 -0.59 -0.89 -1.02

SMILES: COC[C@H](C)OC(=O)COC(F)(F)F


Positions:
F1 -0.34 -1.22 3.56
C2 -0.10 0.02 0.91
H3 -1.50 0.34 4.03
H4 0.15 0.72 3.47
H5 1.51 1.07 -3.94
C6 0.49 -0.83 -1.19
C7 0.97 0.27 -3.45
O8 1.01 0.46 1.06
H9 1.06 -0.71 -3.88
H10 0.12 -1.65 -1.81
H11 1.43 -1.10 -0.72
O12 -0.35 0.61 -3.02
C13 0.66 0.40 -2.03
H14 -2.01 -0.53 1.71
H15 -1.64 1.20 1.75
C16 -0.72 0.09 3.32
C17 -1.22 0.20 1.90
O18 -0.51 -0.64 -0.18
H19 0.97 1.30 -1.50

SMILES: O=C(CCF)OC[C@H]1CO1


Positions:
C1 -0.09 -1.13 0.09
H2 -0.82 1.11 3.21
H3 -0.57 0.95 -3.62
F4 -1.43 -1.00 -0.29
H5 0.32 2.10 1.34
C6 0.54 0.25 0.13
H7 0.39 -1.74 -0.67
H8 0.71 2.03 -1.08
H9 0.89 1.96 -3.50
O10 0.82 0.32 -2.23
C11 0.51 0.93 -3.46
C12 0.11 1.03 1.34
C13 -0.52 0.48 2.38
H14 0.98 0.34 -4.24
H15 -0.46 -2.80 1.37
H16 -1.91 -1.12 2.31
H17 1.63 0.10 0.17
H18 -0.63 -1.34 3.48
C19 0.26 1.03 -1.14
C20 -0.84 -0.98 2.47
H21 -0.82 1.15 -1.28
C22 -0.06 -1.79 1.45
H23 0.99 -1.87 1.76

SMILES: COC[C@H]1C=CCC[C@H]1F


Positions:
H1 0.88 2.94 0.37
O2 -0.17 -1.47 -2.21
H3 -0.29 -2.01 -1.41
H4 -2.39 -1.61 2.14
H5 -0.28 2.45 -0.88
H6 -0.60 0.53 -2.10
H7 1.45 2.06 -1.06
C8 0.14 -0.19 -1.74
C9 -0.09 -1.21 1.84
H10 1.12 0.12 -2.12
H11 0.08 -2.22 2.21
O12 0.43 0.98 0.41
C13 0.15 -0.17 -0.23
C14 0.63 2.17 -0.35
N15 -0.09 -1.24 0.39
S16 -1.64 -0.58 2.53
H17 0.69 -0.55 2.24

SMILES: CO/C(CO)=N\CS


Positions:
H1 2.39 -1.14 -3.55
N2 1.25 1.34 3.59
H3 2.00 1.58 1.66
C4 0.01 0.80 1.48
H5 -1.36 0.64 -1.57
H6 0.76 2.23 3.62
O7 -1.02 1.12 2.05
C8 -0.02 0.33 0.07
C9 -1.37 0.19 -0.57
H10 -2.11 0.70 0.04
C11 1.19 -0.50 -1.93
H12 -3.10 -0.95 -2.16
H13 1.83 -0.08 2.18
H14 -3.72 -0.92 -0.50
O15 -1.68 -1.19 -0.67
H16 -3.16 -2.45 -1.21
C17 2.35 -0.76 -2.54
H18 0.26 -0.68 -2.45
C19 1.34 0.90 2.21
C20 -2.99 -1.38 -1.16
H21 3.30 -0.60 -2.03
H22 0.66 0.70 4.11
H23 2.07 0.11 -0.07
C24 1.12 0.01 -0.58

SMILES: C=C/C=C(\COC)C(=O)CN